Vibrations (computed, gas phase, harmonic)

FC(F)(F)O/C=C/c1ccncc1, C8H6F3NO:

Harmonic vibrations (cm^-1): 16, 49, 56, 85, 162, 201, 261, 296, 382, 403, 445, 484, 537, 571, 626, 659, 677, 699, 749, 810, 853, 859, 879, 931, 944, 980, 1004, 1009, 1091, 1110, 1155, 1213, 1229, 1244, 1255, 1266, 1324, 1340, 1360, 1373, 1446, 1533, 1600, 1646, 1727, 3174, 3176, 3186, 3195, 3198, 3219
Zero-point energy: 3.576 eV
Entropy at 298.15 K (vibrations below 60 cm^-1 counted as 60): 444.0 J/(mol K)
Rotational constants (GHz): 2.654, 0.293, 0.278

FC(F)(F)O/C=C\c1ccncc1, C8H6F3NO:

Harmonic vibrations (cm^-1): 17, 27, 84, 91, 180, 198, 254, 384, 398, 438, 443, 497, 579, 589, 627, 654, 677, 739, 763, 763, 820, 845, 883, 939, 940, 983, 1006, 1009, 1096, 1097, 1118, 1219, 1220, 1247, 1256, 1270, 1301, 1320, 1371, 1443, 1456, 1532, 1597, 1645, 1724, 3174, 3178, 3187, 3194, 3229, 3248
Zero-point energy: 3.592 eV
Entropy at 298.15 K (vibrations below 60 cm^-1 counted as 60): 436.6 J/(mol K)
Rotational constants (GHz): 2.169, 0.355, 0.322

FC(F)(F)c1ccc(/C=C/CCl)cc1, C10H8ClF3:

Harmonic vibrations (cm^-1): 4, 23, 44, 78, 101, 138, 196, 244, 249, 339, 371, 400, 410, 428, 476, 524, 585, 602, 643, 651, 720, 754, 772, 825, 847, 851, 881, 939, 974, 990, 992, 1035, 1090, 1106, 1130, 1177, 1184, 1206, 1209, 1239, 1280, 1319, 1331, 1345, 1359, 1365, 1446, 1492, 1559, 1623, 1666, 1706, 3090, 3144, 3152, 3176, 3184, 3196, 3209, 3216
Zero-point energy: 4.295 eV
Entropy at 298.15 K (vibrations below 60 cm^-1 counted as 60): 480.2 J/(mol K)
Rotational constants (GHz): 2.086, 0.181, 0.177

FC(F)/C=C/C1CC1, C6H8F2:

Harmonic vibrations (cm^-1): 43, 90, 124, 152, 297, 344, 420, 504, 575, 605, 782, 820, 831, 861, 924, 987, 1014, 1053, 1079, 1085, 1107, 1121, 1135, 1184, 1205, 1230, 1282, 1334, 1372, 1415, 1431, 1474, 1517, 1730, 3100, 3135, 3149, 3157, 3166, 3190, 3238, 3251
Zero-point energy: 3.503 eV
Entropy at 298.15 K (vibrations below 60 cm^-1 counted as 60): 375.3 J/(mol K)
Rotational constants (GHz): 5.171, 0.873, 0.834

FC(F)/C=C\OC(F)(F)F, C4H3F5O:

Harmonic vibrations (cm^-1): 17, 34, 86, 106, 202, 259, 399, 434, 465, 513, 568, 611, 628, 640, 744, 769, 899, 943, 1055, 1094, 1134, 1170, 1222, 1256, 1276, 1328, 1383, 1384, 1475, 1746, 3137, 3218, 3236
Zero-point energy: 2.072 eV
Entropy at 298.15 K (vibrations below 60 cm^-1 counted as 60): 407.2 J/(mol K)
Rotational constants (GHz): 2.989, 0.555, 0.549

FC(F)/C=C/[SiH3], C3H6F2Si:

Harmonic vibrations (cm^-1): 69, 115, 152, 154, 312, 399, 448, 575, 656, 668, 803, 838, 946, 956, 972, 1013, 1087, 1090, 1163, 1246, 1321, 1375, 1406, 1681, 2259, 2260, 2267, 3101, 3123, 3165
Zero-point energy: 2.208 eV
Entropy at 298.15 K (vibrations below 60 cm^-1 counted as 60): 360.1 J/(mol K)
Rotational constants (GHz): 7.926, 1.070, 1.002